**Calculated conformers (gas phase, atoms numbered as in the SMILES, hydrogens last, from a machine-learned potential, ±0.1 kcal/mol)**

CC(=O)C(=O)/C=C/[C@@H](O)C=O:

conformer: shape, relative energy (kcal/mol)
1: C1-C2-C4-O5 -1°; C2-C4-C6-C7 179°; C6-C7-C8-O9 -4°; C7-C8-O9-H18 125°; C7-C8-C10-O11 -126°; hydrogen bond O9-H···O11 2.04 Å, 0.00
2: C1-C2-C4-O5 2°; C2-C4-C6-C7 178°; C6-C7-C8-O9 138°; C7-C8-O9-H18 123°; C7-C8-C10-O11 -122°; hydrogen bond O9-H···O11 2.04 Å, 0.60
3: C1-C2-C4-O5 23°; C2-C4-C6-C7 5°; C6-C7-C8-O9 -5°; C7-C8-O9-H18 125°; C7-C8-C10-O11 -127°; hydrogen bond O9-H···O11 2.03 Å, 0.91
4: C1-C2-C4-O5 -22°; C2-C4-C6-C7 -4°; C6-C7-C8-O9 -3°; C7-C8-O9-H18 126°; C7-C8-C10-O11 -127°; hydrogen bond O9-H···O11 2.04 Å, 1.00

CC(=O)C(=O)/C=C\[C@@H](O)C=O:

1: C1-C2-C4-O5 -5°; C2-C4-C6-C7 -165°; C6-C7-C8-O9 156°; C7-C8-O9-H18 122°; C7-C8-C10-O11 -121°; hydrogen bond O9-H···O11 2.02 Å, 0.00
2: C1-C2-C4-O5 3°; C2-C4-C6-C7 170°; C6-C7-C8-O9 63°; C7-C8-O9-H18 -73°; C7-C8-C10-O11 29°; hydrogen bond O9-H···O5 1.92 Å, 2.20
3: C1-C2-C4-O5 -11°; C2-C4-C6-C7 -163°; C6-C7-C8-O9 -67°; C7-C8-O9-H18 66°; C7-C8-C10-O11 24°; hydrogen bond O9-H···O5 1.94 Å, 3.17

CC(=O)C(=O)/C=C/[C@@H](O)P(C)C:

1: C1-C2-C4-O5 -5°; C2-C4-C6-C7 -179°; C6-C7-C8-O9 -11°; C7-C8-O9-H19 170°; C7-C8-P10-C11 -43°, 0.00
2: C1-C2-C4-O5 -4°; C2-C4-C6-C7 178°; C6-C7-C8-O9 -9°; C7-C8-O9-H19 -175°; C7-C8-P10-C11 -172°, 0.22
3: C1-C2-C4-O5 -6°; C2-C4-C6-C7 179°; C6-C7-C8-O9 -7°; C7-C8-O9-H19 60°; C7-C8-P10-C11 -179°, 0.23
4: C1-C2-C4-O5 4°; C2-C4-C6-C7 175°; C6-C7-C8-O9 145°; C7-C8-O9-H19 165°; C7-C8-P10-C11 -38°, 0.26